Calculated geometry and vibrations of O[C@H](Br)[C@@H](O)CC(F)F, C4H7BrF2O2 (isolated molecules, Å, at the energy minimum):

16
O[C@H](Br)[C@@H](O)CC(F)F C4H7BrF2O2
C 0.05 0.63 -0.43
Br 0.38 -2.06 -1.38
H -0.96 0.30 -2.05
H -1.63 -0.63 0.05
H 0.53 1.51 -0.02
H -1.69 1.00 0.74
C -1.04 0.16 0.52
F -1.52 -0.58 2.69
C -0.50 -0.37 1.82
H 1.71 -0.66 0.19
O -0.50 1.05 -1.67
H 1.56 0.63 -2.27
F 0.33 0.54 2.39
C 1.18 -0.35 -0.70
H 0.05 -1.31 1.73
O 2.07 0.15 -1.60

Frequencies (harmonic, cm-1): 47, 62, 110, 149, 194, 267, 289, 348, 364, 432, 483, 522, 556, 580, 618, 711, 848, 920, 1052, 1088, 1119, 1132, 1148, 1160, 1233, 1241, 1281, 1305, 1347, 1386, 1411, 1431, 1448, 1469, 1483, 3071, 3080, 3097, 3131, 3153, 3737, 3771
Zero-point energy: 74.7 kcal/mol
Entropy at 298.15 K (vibrations below 60 cm^-1 counted as 60): 417.2 J/(mol K)
Rotational constants (GHz): 1.521, 0.669, 0.572